# Calculated conformers (gas phase, atoms numbered as in the SMILES, hydrogens last, from a machine-learned potential, ±0.4 kJ/mol)

## C[C@](C#N)(CCl)[C@]1(NN)S[C@](Br)(CN)CC[C@@H]1OC(F)(F)F

conformer: shape, ΔE (kJ/mol)
1: C1-C2-C5-Cl6 51°; C1-C2-C7-N8 152°; C2-C7-N8-N9 73°; C7-N8-N9-H29 95°; S10-C11-C13-N14 51°; C2 on C7 equatorial; N8 on C7 axial; Br12 on C11 axial; C13 on C11 equatorial; O18 on C17 axial, 0.0
2: C1-C2-C5-Cl6 68°; C1-C2-C7-N8 -45°; C2-C7-N8-N9 -53°; C7-N8-N9-H29 -78°; S10-C11-C13-N14 179°; C2 on C7 equatorial; N8 on C7 axial; Br12 on C11 axial; C13 on C11 equatorial; O18 on C17 axial, 3.1
3: C1-C2-C5-Cl6 -59°; C1-C2-C7-N8 55°; C2-C7-N8-N9 -173°; C7-N8-N9-H29 88°; S10-C11-C13-N14 53°, 14.9
4: C1-C2-C5-Cl6 -38°; C1-C2-C7-N8 85°; C2-C7-N8-N9 -72°; C7-N8-N9-H29 -93°; S10-C11-C13-N14 -67°, 19.2
5: C1-C2-C5-Cl6 177°; C1-C2-C7-N8 86°; C2-C7-N8-N9 -57°; C7-N8-N9-H29 -166°; S10-C11-C13-N14 180°; C2 on C7 equatorial; N8 on C7 axial; Br12 on C11 axial; C13 on C11 equatorial; O18 on C17 axial, 24.7

## C[C@](C#N)(C[Si](C)(C)C)c1ncccc1S(C)(=O)=O

1: C1-C2-C5-Si6 -80°; C2-C5-Si6-C7 -69°; C1-C2-C10-N11 22°; C14-C15-S16-C17 -91°, 0.0
2: C1-C2-C5-Si6 76°; C2-C5-Si6-C7 -166°; C1-C2-C10-N11 21°; C14-C15-S16-C17 -92°, 2.0
3: C1-C2-C5-Si6 57°; C2-C5-Si6-C7 161°; C1-C2-C10-N11 22°; C14-C15-S16-C17 -91°, 4.4
4: C1-C2-C5-Si6 -66°; C2-C5-Si6-C7 -43°; C1-C2-C10-N11 -4°; C14-C15-S16-C17 -127°, 15.9

## C[C@](C#N)(c1cncnn1)c1ncnc(/C=C/O)c1S(C)(=O)=O

1: C1-C2-C5-C6 87°; C1-C2-C11-N12 5°; N14-C15-C16-C17 -8°; C16-C17-O18-H32 -3°; C15-C19-S20-C21 -76°, 0.0
2: C1-C2-C5-C6 82°; C1-C2-C11-N12 0°; N14-C15-C16-C17 11°; C16-C17-O18-H32 2°; C15-C19-S20-C21 68°, 1.1
3: C1-C2-C5-C6 88°; C1-C2-C11-N12 7°; N14-C15-C16-C17 -4°; C16-C17-O18-H32 -179°; C15-C19-S20-C21 -76°, 4.3
4: C1-C2-C5-C6 35°; C1-C2-C11-N12 -106°; N14-C15-C16-C17 -12°; C16-C17-O18-H32 180°; C15-C19-S20-C21 -68°, 12.5

## C[C@](C#N)(c1cncnn1)c1ncnc(/C=C\O)c1S(C)(=O)=O

1: C1-C2-C5-C6 87°; C1-C2-C11-N12 6°; N14-C15-C16-C17 -2°; C16-C17-O18-H32 1°; C15-C19-S20-C21 -76°; hydrogen bond O18-H···N14 1.73 Å, 0.0
2: C1-C2-C5-C6 -99°; C1-C2-C11-N12 13°; N14-C15-C16-C17 -2°; C16-C17-O18-H32 1°; C15-C19-S20-C21 -78°; hydrogen bond O18-H···N14 1.73 Å, 9.6
3: C1-C2-C5-C6 174°; C1-C2-C11-N12 92°; N14-C15-C16-C17 1°; C16-C17-O18-H32 -1°; C15-C19-S20-C21 82°; hydrogen bond O18-H···N14 1.73 Å, 14.5